Deprotonation enthalpies (calculated, gas phase, 298.15 K, from a machine-learned potential, ±0.02 eV)

C=CCS(=O)(=O)NCSC

ion formed: atom; deprotonation enthalpy (eV)
- C=CCS(=O)(=O)[N-]CSC: N; 14.729
- C=C[CH-]S(=O)(=O)NCSC: C; 15.207

CP(C)C(O)(C#N)CC(N)=O

- CP(C)C([O-])(C#N)CC(N)=O: O; 14.545
- CP(C)C(O)(C#N)CC([NH-])=O: N; 14.645
- CP(C)C(O)(C#N)[CH-]C(N)=O: C; 15.181

CCc1scnc1O

- CCc1scnc1[O-]: O; 15.070